**Vibrations of c1cc2c(c3c1CCCCN3)OCCCC2, C14H19NO (computed, gas phase, harmonic)**

Frequencies (harmonic, cm-1): 57, 82, 112, 137, 162, 213, 250, 258, 283, 336, 339, 354, 367, 402, 414, 493, 505, 511, 531, 569, 598, 652, 662, 732, 797, 809, 812, 824, 832, 841, 862, 895, 912, 936, 945, 956, 971, 980, 1007, 1069, 1076, 1094, 1104, 1118, 1130, 1150, 1185, 1189, 1199, 1223, 1241, 1266, 1278, 1281, 1302, 1308, 1320, 1325, 1340, 1376, 1379, 1381, 1384, 1402, 1406, 1407, 1417, 1458, 1475, 1478, 1486, 1489, 1491, 1493, 1499, 1507, 1520, 1547, 1625, 1661, 2977, 3015, 3023, 3024, 3024, 3027, 3028, 3030, 3069, 3071, 3078, 3080, 3080, 3082, 3084, 3096, 3167, 3185, 3554
Zero-point energy: 194.7 kcal/mol
Entropy at 298.15 K (vibrations below 60 cm^-1 counted as 60): 471.0 J/(mol K)
Rotational constants (GHz): 1.125, 0.366, 0.293